## Computed conformers of CC(C)CC(=O)C(=O)Cc1ccco1 (gas phase, atoms numbered as in the SMILES, hydrogens last, ±0.004 eV)

conformer: shape | relative energy (eV)
1: C1-C2-C4-C5 -175°; C2-C4-C5-O6 -113°; C4-C5-C7-O8 32°; C5-C7-C9-C10 65°; C7-C9-C10-C11 -116° | 0.000
2: C1-C2-C4-C5 175°; C2-C4-C5-O6 110°; C4-C5-C7-O8 -30°; C5-C7-C9-C10 -72°; C7-C9-C10-C11 -63° | 0.041
3: C1-C2-C4-C5 -69°; C2-C4-C5-O6 -14°; C4-C5-C7-O8 20°; C5-C7-C9-C10 70°; C7-C9-C10-C11 -91° | 0.046
4: C1-C2-C4-C5 -168°; C2-C4-C5-O6 10°; C4-C5-C7-O8 20°; C5-C7-C9-C10 69°; C7-C9-C10-C11 44° | 0.076
5: C1-C2-C4-C5 -68°; C2-C4-C5-O6 -16°; C4-C5-C7-O8 30°; C5-C7-C9-C10 79°; C7-C9-C10-C11 114° | 0.080